Tautomeric equilibria, calculated (isolated molecules, 298.15 K, machine-learned potential, ±0.02 eV):

| tautomer A | tautomer B | ΔH (A to B) (eV) | ΔG (A to B) (eV) |
| --- | --- | --- | --- |
| CC(=O)CN(C(=O)O)c1ccco1 | CC(O)=CN(C(=O)O)c1ccco1 | 0.309 | 0.329 |
| CC(=O)CN(C(=O)O)c1ccco1 | C=C(O)CN(C(=O)O)c1ccco1 | 0.379 | 0.404 |